Enthalpies of isomers, computed (isolated molecules, 298.15 K, ±0.2 kcal/mol)

C11H20N2O2S:

isomer: ΔH relative to the lowest isomer listed (kcal/mol)
- CC(=O)N[C@H]1NCO[C@@H]2CCSCCC[C@H]12: 0.5
- CC(=O)N[C@H]1NCO[C@H]2CCSCCC[C@@H]12: 0.0
- CC(=O)N[C@H]1NCO[C@H]2CCSCCC[C@H]12: 1.4
- CC(=O)N[C@H]1NCO[C@@H]2CCSCCC[C@@H]12: 2.1

C8H13NO2S:

- C#CCC/C(=N\C[S@](C)=O)OC: 0.0
- C#CCC/C(=N/C[S@](C)=O)OC: 4.3